Computed forces (±0.2 kcal/mol/Å), one bond to hydrogen stretched or pressed. Atoms in the order of the SMILES, hydrogens last

| molecule | bond | relaxed length (Å) | length (Å) | force on H, away from its neighbour (kcal/mol/Å) | energy above the relaxed shape (kcal/mol) |
| --- | --- | --- | --- | --- | --- |
| CC#Cc1cc(P(C)C)no1 | C8–H17 | 1.089 | 0.958 | 147.5 | 8.5 |
| C[C@@H](CC(N)=O)OC(=O)CCl | C1–H12 | 1.090 | 1.003 | 84.9 | 3.4 |
| CC(=O)CCSSCOc1ccccc1 | C1–H18 | 1.090 | 1.199 | -60.5 | 3.6 |
| C=C[C@@H](N/C=C\[S@](C)=O)c1cccs1 | C6–H21 | 1.078 | 1.403 | -110.9 | 24.2 |
| COCC[C@@H](F)CC(=O)O | C1–H13 | 1.095 | 1.204 | -58.7 | 3.6 |
| O=N[C@@H](CC(F)F)Oc1ccccc1 | C14–H23 | 1.079 | 0.993 | 90.3 | 3.6 |
| CC#CCC(=O)[C@@H](O)C1CC1 | C9–H19 | 1.081 | 0.952 | 151.6 | 8.6 |